Computed positions (pm), a molecule relaxed and distorted. Atoms in the order of the SMILES, hydrogens last

# OC/C=C\c1cccc(-c2ccco2)c1

Relaxed:
27
positions
O 174.0 -133.5 -224.0
C 76.4 -55.8 -294.2
C -57.7 -122.2 -303.0
C -156.4 -114.0 -212.3
C -154.8 -41.7 -84.4
C -274.6 11.9 -35.5
C -276.5 82.2 84.1
C -159.6 99.7 157.3
C -39.8 45.0 111.1
C 84.1 60.6 185.9
C 212.9 23.3 161.1
C 290.0 68.1 272.6
C 203.0 129.1 356.5
O 77.0 125.7 305.6
C -38.5 -26.2 -9.0
H 171.6 -222.7 -259.2
H 112.7 -33.4 -394.6
H 69.2 37.9 -239.3
H -77.1 -180.2 -392.5
H -250.0 -163.3 -236.0
H -365.9 -1.4 -92.1
H -369.4 123.6 120.8
H -161.0 154.4 250.5
H 248.1 -28.8 73.8
H 395.8 56.5 288.0
H 213.7 177.9 451.6
H 53.0 -72.7 -42.6

86 zJ higher:
27
positions
O 172.7 -134.3 -223.9
C 74.4 -57.8 -294.7
C -54.3 -118.6 -304.2
C -156.2 -114.1 -210.5
C -157.0 -44.8 -86.3
C -274.9 7.9 -38.0
C -277.3 80.3 82.4
C -162.4 100.8 158.0
C -38.3 43.7 113.9
C 86.0 58.1 186.6
C 211.8 26.9 161.5
C 288.7 67.5 272.8
C 203.6 131.3 357.5
O 75.5 127.5 307.6
C -39.5 -23.5 -7.6
H 169.0 -223.9 -259.7
H 114.3 -33.0 -396.4
H 67.2 39.4 -239.2
H -78.7 -181.3 -396.8
H -250.5 -162.3 -234.3
H -365.0 -1.4 -97.0
H -369.6 127.0 121.4
H -158.4 155.2 250.4
H 247.4 -25.6 69.5
H 392.9 56.0 284.7
H 216.6 177.9 451.6
H 53.3 -75.2 -40.3